## Conformers, calculated (isolated molecules, atoms numbered as in the SMILES, hydrogens last, from a machine-learned potential, ±0.4 kJ/mol)

### CO[SiH2]C(C)(C)C

| conformer | shape | energy above the lowest (kJ/mol) |
| --- | --- | --- |
| 1 | C1-O2-Si3-C4 180°; O2-Si3-C4-C5 -180° | 0.00 |
| 2 | C1-O2-Si3-C4 -89°; O2-Si3-C4-C5 59° | 2.78 |

### CC(=O)OC(=O)C(=O)c1cccs1

| conformer | shape | energy above the lowest (kJ/mol) |
| --- | --- | --- |
| 1 | C1-C2-O4-C5 158°; C2-O4-C5-O6 144°; O4-C5-C7-O8 -31°; C5-C7-C9-C10 -3° | 0.00 |
| 2 | C1-C2-O4-C5 157°; C2-O4-C5-O6 141°; O4-C5-C7-O8 -22°; C5-C7-C9-C10 -177° | 3.11 |
| 3 | C1-C2-O4-C5 -55°; C2-O4-C5-O6 -10°; O4-C5-C7-O8 -39°; C5-C7-C9-C10 -2° | 12.78 |

### C#CCc1cc(-c2ccc(OC)cc2)no1

| conformer | shape | energy above the lowest (kJ/mol) |
| --- | --- | --- |
| 1 | C2-C3-C4-C5 0°; C5-C6-C7-C8 -6°; C9-C10-O11-C12 -180° | 0.00 |
| 2 | C2-C3-C4-C5 2°; C5-C6-C7-C8 -166°; C9-C10-O11-C12 -179° | 0.13 |
| 3 | C2-C3-C4-C5 109°; C5-C6-C7-C8 0°; C9-C10-O11-C12 0° | 5.77 |
| 4 | C2-C3-C4-C5 105°; C5-C6-C7-C8 -170°; C9-C10-O11-C12 0° | 5.79 |

### CC(C)OC[C@@H](C)c1ncccn1

| conformer | shape | energy above the lowest (kJ/mol) |
| --- | --- | --- |
| 1 | C1-C2-O4-C5 69°; C2-O4-C5-C6 163°; O4-C5-C6-C7 179°; C5-C6-C8-N9 130° | 0.00 |
| 2 | C1-C2-O4-C5 157°; C2-O4-C5-C6 166°; O4-C5-C6-C7 177°; C5-C6-C8-N9 -50° | 0.08 |
| 3 | C1-C2-O4-C5 169°; C2-O4-C5-C6 -168°; O4-C5-C6-C7 66°; C5-C6-C8-N9 -43° | 2.68 |
| 4 | C1-C2-O4-C5 -68°; C2-O4-C5-C6 -167°; O4-C5-C6-C7 64°; C5-C6-C8-N9 -63° | 2.83 |
| 5 | C1-C2-O4-C5 150°; C2-O4-C5-C6 -81°; O4-C5-C6-C7 -176°; C5-C6-C8-N9 -63° | 2.85 |

### C[C@@H]1NCNC[C@@H]1C#N

| conformer | shape | energy above the lowest (kJ/mol) |
| --- | --- | --- |
| 1 | C1 on C2 equatorial; C8 on C7 axial | 0.00 |
| 2 | C1 on C2 axial; C8 on C7 equatorial | 5.76 |
| 3 | differs in other angles | 17.66 |
| 4 | differs in other angles | 22.32 |

### NC[C@@H](O)CO

| conformer | shape | energy above the lowest (kJ/mol) |
| --- | --- | --- |
| 1 | H7-N1-C2-C3 -171°; N1-C2-C3-O4 -62°; C2-C3-O4-H12 101°; C2-C3-C5-O6 -74°; C3-C5-O6-H15 55°; hydrogen bond O4-H···O6 2.14 Å; hydrogen bond O6-H···N1 2.01 Å | 0.00 |
| 2 | H7-N1-C2-C3 -161°; N1-C2-C3-O4 50°; C2-C3-O4-H12 -34°; C2-C3-C5-O6 -63°; C3-C5-O6-H15 -50°; hydrogen bond O4-H···N1 2.12 Å | 1.50 |
| 3 | H7-N1-C2-C3 -74°; N1-C2-C3-O4 -43°; C2-C3-O4-H12 21°; C2-C3-C5-O6 -63°; C3-C5-O6-H15 -60°; hydrogen bond O4-H···N1 2.04 Å | 3.76 |
| 4 | H7-N1-C2-C3 -163°; N1-C2-C3-O4 54°; C2-C3-O4-H12 -40°; C2-C3-C5-O6 -179°; C3-C5-O6-H15 50°; hydrogen bond O4-H···N1 2.19 Å | 4.56 |
| 5 | H7-N1-C2-C3 -84°; N1-C2-C3-O4 -50°; C2-C3-O4-H12 35°; C2-C3-C5-O6 -175°; C3-C5-O6-H15 43°; hydrogen bond O4-H···N1 2.13 Å; hydrogen bond O6-H···O4 2.22 Å | 5.96 |